Computed enthalpies of isomers (gas phase, 298.15 K):

**C12H12O (±0.6 kcal/mol)**

isomer: ΔH relative to the lowest isomer listed (kcal/mol)
C#C/C=C(\C)c1ccc(OC)cc1: 65.8
C=C[C@@H]1C=C(Oc2ccccc2)C1: 64.2
C=Cc1cc2ccc(CC)cc2o1: 21.8
CCc1cccc2ccc(O)cc12: 0.0

**C6H9NO (±0.18 kcal/mol)**

C=C(C)/C=N\C(C)=O: 3.6
C=C(C)/C=N/C(C)=O: 0.0

**C8H11NO2 (±0.2 kcal/mol)**

CC#C[C@@H]1C(=O)OC[C@@H]1CN: 0.3
CC#C[C@@H]1C(=O)OC[C@H]1CN: 0.0

**C9H14ClN (±0.5 kcal/mol)**

CN(C)C#CCC1(Cl)CCC1: 71.9
CN(C)/C=C/C=C/C=C/CCl: 44.4
N#CC[C@H]1CC[C@H](CCl)CC1: 0.0